Isomers, computed (isolated molecules, 298.15 K)

C13H21N2OP (±0.03 eV):

isomer: ΔH relative to the lowest isomer listed (eV)
CC(=O)N[C@]1(P(C)C)CCCc2c[nH]c(C)c21: 0.000
CC(=O)Nc1cc2c([nH]1)C[C@H](P(C)C)CCC2: 0.002
CCc1ccc(CN)c(P(C)C)c1NC(C)=O: 0.254

C7H6F3NO (±0.02 eV):

COc1ncccc1C(F)(F)F: 0.000
COc1cccnc1C(F)(F)F: 0.429
C#C[C@H]1CC(=O)N(C(F)(F)F)C1: 1.117
N#CCCC=C=COC(F)(F)F: 1.798

C8H9N (±0.008 eV):

C=CC(=C)/C=C/CC#N: 0.000
C=CC(=C)/C=C\CC#N: 0.044

C9H15NO (±0.02 eV):

CC(=O)[C@H]1CN[C@@H]2CCC[C@@H]21: 0.000
O=C[C@H]1CCC[C@@H]2NCC[C@H]12: 0.180
C=CN(C(C)=O)C1CCCC1: 0.207
N#C[C@H]1CCCC[C@H](CO)C1: 0.213
CCO[C@H]1C[C@@H](C)[C@H](C#N)C1: 0.314
CC(C)[C@H]1C[C@@](C)(O)[C@@H]1C#N: 0.440
CC(=O)[C@H]1C[C@@H]2CCNC[C@@H]21: 0.762
C1C[C@H]2N[C@H]3CC[C@H]3C[C@H]2O1: 1.103

C10H13N2O3P (±0.011 eV):

CP(C)C/C(=N\O)c1ccc([N+](=O)[O-])cc1: 0.000
CP(C)C/C(=N/O)c1ccc([N+](=O)[O-])cc1: 0.129

C4H6N2O4Si (±0.009 eV):

O=C1NC(=O)[C@@H]([N+](=O)[O-])[C@H]1[SiH3]: 0.000
O=C1NC(=O)[C@H]([N+](=O)[O-])[C@H]1[SiH3]: 0.006

C9H15BrSi (±0.02 eV):

C[Si](C)(C)[C@@H]1C=C[C@H](Br)C=C1: 0.000
C[Si](C)(C)/C=C/C=C/C=C\Br: 0.780

C4H6O2 (±0.013 eV):

C=C(C)C(=O)O: 0.000
C/C(O)=C/C=O: 0.317
C=C(O)CC=O: 0.973